Calculated geometry of C[C@H]1[C@H](CC(=O)c2cncs2)[C@H]1OC(=O)[C@@H]1CCCN1, C14H18N2O3S (isolated molecules, Å, at the energy minimum):

Rotational constants (GHz): 0.345, 0.324, 0.208

38
C[C@H]1[C@H](CC(=O)c2cncs2)[C@H]1OC(=O)[C@@H]1CCCN1
C -0.1313 -3.4006 -0.3041
C -1.3543 0.9882 -2.2125
C -1.8167 2.0739 -1.3318
H 0.0518 3.6819 1.8874
C 0.4905 2.7264 1.6277
H -1.3067 3.7514 -0.1741
H 1.9494 -3.1413 -0.9275
H -0.4420 -2.6602 -1.0528
H 1.5611 -1.1328 0.2954
C -0.7663 2.9618 -0.6944
C -0.0991 0.7156 -2.6933
H -1.6927 -2.9269 0.9528
S -2.4509 -0.2033 -2.7770
H -0.1479 3.4254 -1.4662
H 1.7049 -4.1496 0.5075
H 0.7792 1.3123 -2.4996
H -1.3183 -1.8619 -4.1722
H 2.5683 3.2317 1.7916
H 0.8468 1.5391 -0.1742
H 0.1074 -2.0880 2.6550
C 1.8739 2.4808 2.1661
C 1.4122 -2.0361 0.8880
H 1.8805 2.5233 3.2546
O -2.9999 2.2267 -1.1037
H -1.5449 1.7940 1.7243
N -0.7056 -3.1399 1.0179
C -0.6612 -0.6848 1.2715
H 2.2148 -2.0821 1.6190
C -1.1570 -0.9631 -3.5974
N 0.0163 -0.3951 -3.4801
C 0.0175 -2.0036 1.5713
O -1.6070 -0.5382 0.5417
H -0.4178 -4.3913 -0.6516
H 2.2369 1.4990 1.8698
O -0.0466 0.3347 1.9092
C -0.4995 1.6145 1.5163
C 1.3556 -3.2662 -0.0247
C 0.0985 2.1841 0.2702